Dissociation curves, calculated (isolated molecules, molecules kept rigid in the shapes that they have in contact, zero with the same shapes far apart, machine-learned potential, ±0.4 kJ/mol):

**C=C(C)CCO and pyrrole, c1cc[nH]c1, O···H**

distance (Å),energy (kJ/mol)
1.56,-10.8
1.76,-25.5
1.96,-28.7
2.16,-27.0
2.36,-23.6
2.66,-18.3
2.96,-13.8
3.46,-8.6
3.96,-5.5
4.96,-2.5
5.96,-1.4
7.96,-0.5

**C=CCC(N)=S and hydrogen chloride, Cl, S···H**

distance (Å),energy (kJ/mol)
1.75,-18.4
1.95,-35.5
2.15,-39.5
2.35,-37.2
2.55,-32.6
2.85,-24.9
3.15,-18.1
3.65,-10.2
4.15,-5.8
5.15,-2.1
6.15,-0.8
8.15,-0.2